**Geometry (computed, gas phase, Å, at the energy minimum)**

**CSC[C@H](CO)CC(=O)O, C6H12O3S**

Rotational constants (GHz): 2.074, 0.547, 0.513

22
CSC[C@H](CO)CC(=O)O
C -2.050 2.249 0.671
S -2.456 1.035 -0.595
C -1.457 -0.358 -0.032
C 0.049 -0.110 0.058
C 0.599 0.586 -1.184
O 0.233 -0.088 -2.378
C 0.741 -1.449 0.281
C 2.151 -1.308 0.780
O 2.692 -0.281 1.100
O 2.772 -2.503 0.850
H -2.680 3.116 0.491
H -1.007 2.552 0.619
H -2.271 1.852 1.660
H -1.835 -0.699 0.933
H -1.658 -1.147 -0.758
H 0.263 0.533 0.915
H 1.686 0.596 -1.144
H 0.257 1.622 -1.213
H -0.651 0.209 -2.606
H 0.205 -2.057 1.013
H 0.759 -2.026 -0.645
H 3.660 -2.327 1.183

**CSC[C@H](CO)N(C)C, C6H15NOS**

Rotational constants (GHz): 1.890, 0.874, 0.776

24
CSC[C@H](CO)N(C)C
C -0.933 1.040 2.636
S -1.118 1.852 1.042
C 0.448 1.394 0.269
C 0.691 -0.093 0.013
C 2.093 -0.267 -0.578
O 2.343 -1.621 -0.869
N -0.253 -0.794 -0.858
C -0.684 -0.037 -2.020
C -1.382 -1.405 -0.174
H -0.962 -0.044 2.542
H -1.770 1.361 3.251
H -0.005 1.346 3.117
H 1.263 1.783 0.884
H 0.468 1.948 -0.670
H 0.682 -0.628 0.966
H 2.194 0.352 -1.478
H 2.843 0.067 0.139
H 1.490 -1.949 -1.187
H -1.198 -0.709 -2.706
H -1.370 0.782 -1.769
H 0.178 0.376 -2.543
H -2.113 -0.675 0.189
H -1.019 -1.994 0.667
H -1.885 -2.082 -0.865

**CSC[C@H](CO)[S@](C)=O, C5H12O2S2**

Rotational constants (GHz): 1.726, 0.777, 0.647

21
CSC[C@H](CO)[S@](C)=O
C -0.547 -1.622 2.255
S 0.653 -2.102 1.001
C -0.196 -1.489 -0.470
C -0.244 0.026 -0.604
C -1.018 0.457 -1.849
O -1.289 1.835 -1.850
S 1.473 0.676 -0.752
C 1.608 1.389 0.886
O 1.425 1.832 -1.698
H -0.660 -0.542 2.318
H -1.513 -2.082 2.056
H -0.170 -1.989 3.207
H 0.338 -1.923 -1.317
H -1.211 -1.891 -0.479
H -0.716 0.490 0.262
H -0.470 0.155 -2.749
H -1.976 -0.064 -1.852
H -0.423 2.261 -1.933
H 1.517 0.592 1.621
H 0.827 2.138 0.999
H 2.590 1.853 0.947

**CSC[C@H](CO)[S@@](C)=O, C5H12O2S2**

Rotational constants (GHz): 1.928, 0.749, 0.618

21
CSC[C@H](CO)[S@@](C)=O
C -0.799 1.060 -2.714
S -1.852 0.189 -1.535
C -0.623 -0.588 -0.453
C -0.334 0.216 0.808
C 0.217 1.617 0.521
O 1.308 1.599 -0.370
S 0.899 -0.551 1.914
C 0.308 -2.243 1.948
O 2.186 -0.574 1.153
H -0.151 0.354 -3.228
H -1.472 1.516 -3.436
H -0.196 1.822 -2.232
H -1.043 -1.557 -0.196
H 0.292 -0.752 -1.022
H -1.237 0.313 1.418
H 0.481 2.102 1.467
H -0.571 2.205 0.053
H 1.961 0.986 -0.002
H 0.425 -2.688 0.964
H -0.731 -2.260 2.275
H 0.932 -2.766 2.668